## Computed bond lengths and angles (gas phase, atoms numbered as in the SMILES, hydrogens last)

### O[C@H](/C=C\C1CCC1)c1cccs1

bond	length (Å)
O1-C2	1.420
C2-C3	1.501
C3=C4	1.335
C4-C5	1.486
C5-C6	1.553
C6-C7	1.543
C7-C8	1.543
C2-C9	1.508
C9:C10	1.367
C10:C11	1.424
C11:C12	1.364
C12:S13	1.714
C8-C5	1.550
S13:C9	1.720

angle	value (degrees)
O1-C2-C3	106.4
O1-C2-C9	110.6
C3-C2-C9	111.3
C2-C3-C4	125.9
C3-C4-C5	127.5
C4-C5-C6	118.1
C4-C5-C8	118.5
C6-C5-C8	87.4
C5-C6-C7	88.4
C6-C7-C8	88.0
C7-C8-C5	88.5
C2-C9-C10	127.9
C2-C9-S13	121.0
C10-C9-S13	111.1

### O[C@H](/C=C\[C@@H]1CO1)C1CCC1

bond	length (Å)
O1-C2	1.414
C2-C3	1.510
C3=C4	1.339
C4-C5	1.481
C5-C6	1.467
C6-O7	1.438
C2-C8	1.518
C8-C9	1.546
C9-C10	1.545
C10-C11	1.545
O7-C5	1.434
C11-C8	1.543

angle	value (degrees)
O1-C2-C3	115.1
O1-C2-C8	111.3
C3-C2-C8	110.3
C2-C3-C4	130.7
C3-C4-C5	131.6
C4-C5-C6	123.9
C4-C5-O7	121.0
C6-C5-O7	59.4
C5-C6-O7	59.2
C6-O7-C5	61.4
C2-C8-C9	118.7
C2-C8-C11	118.0
C9-C8-C11	88.5
C8-C9-C10	88.2